Computed electron affinities of radicals (gas phase, 298.15 K, ±3 kJ/mol)

radical,anion,electron affinity (kJ/mol)
C=C[CH]C(=O)NCC#N,C=C[CH-]C(=O)NCC#N,193.1
C=CCC(=O)[N]CC#N,C=CCC(=O)[N-]CC#N,341.4
C=CCC(=O)N[CH]C#N,C=CCC(=O)N[CH-]C#N,165.6
[CH2]C(=O)Nc1ccc2cccc(Br)c2c1,[CH2-]C(=O)Nc1ccc2cccc(Br)c2c1,211.8
CC(=O)[N]c1ccc2cccc(Br)c2c1,CC(=O)[N-]c1ccc2cccc(Br)c2c1,278.0
C=C[CH]C(=O)OCC#N,C=C[CH-]C(=O)OCC#N,214.8
C=CCC(=O)O[CH]C#N,C=CCC(=O)O[CH-]C#N,176.1
O=C[CH]CCc1ccccc1,O=C[CH-]CCc1ccccc1,187.4
[CH2]S(=O)(=O)c1ccc2cccc(N)c2c1,[CH2-]S(=O)(=O)c1ccc2cccc(N)c2c1,234.8
CS(=O)(=O)c1ccc2cccc([NH])c2c1,CS(=O)(=O)c1ccc2cccc([NH-])c2c1,225.8
[CH2]S(=O)(=O)C1CCNC1N=Cc1nccnn1,[CH2-]S(=O)(=O)C1CCNC1N=Cc1nccnn1,234.9
CS(=O)(=O)[C]1CCNC1N=Cc1nccnn1,CS(=O)(=O)[C-]1CCNC1N=Cc1nccnn1,215.9
CS(=O)(=O)C1CC[N]C1N=Cc1nccnn1,CS(=O)(=O)C1CC[N-]C1N=Cc1nccnn1,183.6